**Tautomers (calculated, isolated molecules, 298.15 K, ±0.5 kcal/mol)**

tautomer A,tautomer B,ΔH (A to B) (kcal/mol),ΔG (A to B) (kcal/mol)
C=C(O)NCC(Cl)B(O)O,CC(=O)NCC(Cl)B(O)O,-25.7,-25.6
CC(O)=NCC(Cl)B(O)O,CC(=O)NCC(Cl)B(O)O,-13.7,-13.9
c1nc2c([nH]1)CCOC2,c1nc2c([nH]1)COCC2,0.8,0.8
OCCNC(O)=C(CO)CCc1ccccc1,O=C(NCCO)C(CO)CCc1ccccc1,-25.5,-25.6
OCCN=C(O)C(CO)CCc1ccccc1,O=C(NCCO)C(CO)CCc1ccccc1,-13.9,-15.3
C=C(O)NC1CC(F)CCC1C(C)C,CC(=O)NC1CC(F)CCC1C(C)C,-26.3,-26.2
CC(O)=NC1CC(F)CCC1C(C)C,CC(=O)NC1CC(F)CCC1C(C)C,-13.5,-13.0
COCC(O)C(=O)CO,COCC(O)C(O)C=O,1.9,2.1
COCC(O)=C(O)CO,COCC(O)C(O)C=O,-6.9,-6.6
COCC(O)C(O)=CO,COCC(O)C(O)C=O,-7.9,-7.2
COC=C(O)C(O)CO,COCC(O)C(O)C=O,-7.9,-7.4
Nc1ccc(CC(=O)CC=CC(=O)O)cc1,Nc1ccc(CC(=O)C=CCC(=O)O)cc1,1.3,2.0
Nc1ccc(C=C(O)C=CC=C(O)O)cc1,Nc1ccc(CC(=O)C=CCC(=O)O)cc1,-24.6,-23.4
Nc1ccc(C=C(O)C=CCC(=O)O)cc1,Nc1ccc(CC(=O)C=CCC(=O)O)cc1,-6.9,-6.0
Nc1ccc(C=C(O)CC=CC(=O)O)cc1,Nc1ccc(CC(=O)C=CCC(=O)O)cc1,-5.8,-5.8
O=C(O)C(=O)C(O)OCS,O=C(O)C(O)C(=O)OCS,-17.4,-16.9
O=C(OCS)C(=O)C(O)O,O=C(O)C(O)C(=O)OCS,-20.3,-19.5
O=C(O)C(O)=C(O)OCS,O=C(O)C(O)C(=O)OCS,-13.7,-14.0
O=C(OCS)C(O)=C(O)O,O=C(O)C(O)C(=O)OCS,-11.8,-11.4
Fc1ccc2[nH]c(F)nc2c1,Fc1ccc2nc(F)[nH]c2c1,0.0,0.0
NC(=O)COC(O)=C(N)Br,NC(=O)COC(=O)C(N)Br,-26.8,-27.0
N=C(O)COC(=O)C(N)Br,NC(=O)COC(=O)C(N)Br,-15.6,-15.7
NC(O)=COC(=O)C(N)Br,NC(=O)COC(=O)C(N)Br,-25.6,-25.4
NC(O)=COC(O)=C(N)Br,NC(=O)COC(=O)C(N)Br,-50.4,-50.4
CCN1CC(N)C=C1O,CCN1CC(N)CC1=O,-26.9,-27.2
O=S(=O)(CCl)NC=CO,O=CCNS(=O)(=O)CCl,-4.1,-4.7
C#CNC(F)(C#N)c1nncn1C=C(C)O,C#CNC(F)(C#N)c1nncn1CC(C)=O,-14.0,-14.2
C#CNC(F)(C#N)c1nncn1CC(=C)O,C#CNC(F)(C#N)c1nncn1CC(C)=O,-11.7,-12.4